Vibrations (computed, isolated molecules, harmonic)

**CC(C)(C)[C@H]1CC[C@@H](C(=O)Nc2nnn[nH]2)[C@H]2OCC[C@H]21, C14H23N5O2**

Frequencies (harmonic, cm-1): 26, 47, 57, 79, 108, 125, 155, 156, 188, 201, 220, 243, 260, 267, 281, 297, 311, 323, 344, 349, 362, 389, 390, 406, 434, 463, 492, 531, 612, 633, 641, 657, 699, 715, 744, 752, 770, 775, 811, 840, 886, 889, 907, 920, 934, 945, 950, 954, 960, 993, 1007, 1011, 1025, 1032, 1042, 1044, 1067, 1083, 1083, 1100, 1124, 1132, 1142, 1173, 1193, 1203, 1212, 1230, 1245, 1253, 1260, 1269, 1278, 1305, 1313, 1317, 1333, 1349, 1354, 1356, 1376, 1381, 1387, 1399, 1402, 1407, 1409, 1419, 1433, 1457, 1486, 1488, 1492, 1494, 1506, 1509, 1515, 1519, 1526, 1536, 1563, 1646, 1735, 2967, 3025, 3026, 3030, 3033, 3036, 3040, 3047, 3057, 3060, 3063, 3097, 3098, 3102, 3104, 3108, 3110, 3112, 3119, 3126, 3133, 3516, 3637
Zero-point energy: 997 kJ/mol
Entropy at 298.15 K (vibrations below 60 cm^-1 counted as 60): 580.1 J/(mol K)
Rotational constants (GHz): 0.636, 0.180, 0.175

**C#CC[C@H](O)[S@](C)=O, C5H8O2S**

Frequencies (harmonic, cm-1): 59, 81, 140, 202, 214, 273, 287, 337, 346, 427, 505, 554, 612, 625, 651, 665, 707, 930, 959, 970, 977, 1060, 1078, 1135, 1171, 1233, 1301, 1332, 1376, 1453, 1458, 1472, 1480, 2179, 3046, 3051, 3089, 3105, 3153, 3165, 3462, 3551
Zero-point energy: 322 kJ/mol
Entropy at 298.15 K (vibrations below 60 cm^-1 counted as 60): 397.4 J/(mol K)
Rotational constants (GHz): 2.682, 1.208, 1.049

**CC(=O)c1cccc(/C=C/c2ccsn2)c1Cl, C13H10ClNOS**

Frequencies (harmonic, cm-1): 25, 37, 50, 54, 85, 112, 165, 178, 195, 204, 222, 262, 317, 337, 352, 420, 442, 481, 502, 522, 560, 580, 620, 630, 670, 679, 738, 754, 762, 776, 812, 846, 852, 872, 899, 917, 941, 964, 994, 997, 1001, 1041, 1062, 1091, 1118, 1148, 1195, 1256, 1267, 1290, 1304, 1314, 1336, 1390, 1395, 1441, 1448, 1475, 1485, 1496, 1533, 1617, 1626, 1686, 1743, 3058, 3141, 3158, 3180, 3190, 3193, 3205, 3216, 3230, 3252
Zero-point energy: 517 kJ/mol
Entropy at 298.15 K (vibrations below 60 cm^-1 counted as 60): 532.0 J/(mol K)
Rotational constants (GHz): 1.075, 0.151, 0.135

**C1CC[C@H]2c3snnc3C[C@H]2C1, C9H12N2S**

Frequencies (harmonic, cm-1): 78, 117, 172, 204, 275, 325, 344, 393, 446, 488, 495, 539, 575, 582, 644, 688, 731, 784, 831, 846, 874, 903, 926, 959, 981, 1031, 1043, 1065, 1074, 1101, 1112, 1156, 1170, 1205, 1240, 1254, 1266, 1270, 1292, 1314, 1331, 1347, 1363, 1374, 1391, 1398, 1402, 1413, 1486, 1490, 1494, 1497, 1506, 1512, 3006, 3015, 3020, 3026, 3029, 3042, 3058, 3071, 3077, 3082, 3086, 3102
Zero-point energy: 529 kJ/mol
Entropy at 298.15 K (vibrations below 60 cm^-1 counted as 60): 400.1 J/(mol K)
Rotational constants (GHz): 1.530, 0.708, 0.572

**N[C@H](OC(F)(F)F)c1c(Cl)ccc2cccnc12, C11H8ClF3N2O**

Frequencies (harmonic, cm-1): 10, 29, 58, 85, 119, 145, 177, 212, 217, 251, 301, 331, 363, 388, 426, 441, 457, 481, 520, 527, 536, 582, 590, 617, 642, 670, 683, 702, 734, 784, 806, 827, 842, 853, 883, 911, 970, 978, 981, 1001, 1056, 1059, 1144, 1155, 1162, 1172, 1204, 1216, 1251, 1267, 1281, 1301, 1343, 1387, 1403, 1414, 1458, 1473, 1501, 1536, 1619, 1640, 1649, 1658, 3158, 3168, 3183, 3186, 3214, 3218, 3527, 3634
Zero-point energy: 477 kJ/mol
Entropy at 298.15 K (vibrations below 60 cm^-1 counted as 60): 512.2 J/(mol K)
Rotational constants (GHz): 0.520, 0.306, 0.216

**FC(F)(F)c1ccc([C@H]2CO2)[nH]1, C7H6F3NO**

Frequencies (harmonic, cm-1): 16, 76, 97, 109, 169, 208, 353, 370, 410, 430, 461, 545, 568, 585, 668, 683, 713, 750, 797, 851, 873, 888, 963, 984, 1038, 1056, 1101, 1119, 1158, 1159, 1174, 1214, 1251, 1260, 1285, 1357, 1397, 1462, 1492, 1526, 1576, 1640, 3115, 3161, 3215, 3255, 3273, 3644
Zero-point energy: 332 kJ/mol
Entropy at 298.15 K (vibrations below 60 cm^-1 counted as 60): 422.9 J/(mol K)
Rotational constants (GHz): 1.998, 0.539, 0.473